Isomers, calculated (isolated molecules, 298.15 K)

C3H4F3NS (±0.18 kcal/mol)

isomer	relative enthalpy (kcal/mol)
FC(F)(F)C/N=C\S	0.0
FC(F)(F)C/N=C/S	0.3

C14H15FO (±0.3 kcal/mol)

isomer	relative enthalpy (kcal/mol)
C=C[C@H](C=O)C[C@@H](C=C)c1ccc(F)cc1	0.0
C=C[C@H](C=O)C[C@H](C=C)c1ccc(F)cc1	0.6

C8H11NO2S (±0.5 kcal/mol)

isomer	relative enthalpy (kcal/mol)
C[S@](=O)[C@@H]1C=C[C@H](C(N)=O)C=C1	0.0
CS(=O)(=O)[C@H]1CCC=C[C@@H]1C#N	1.6

C16H16F2S2 (±0.3 kcal/mol)

isomer	relative enthalpy (kcal/mol)
F[C@H]1CC[C@@H](S)[C@@](F)(Sc2ccc3ccccc3c2)C1	0.0
F[C@H]1CC[C@H](S)[C@](F)(Sc2ccc3ccccc3c2)C1	0.1
F[C@H]1CC[C@@H](S)[C@](F)(Sc2ccc3ccccc3c2)C1	0.2
F[C@H]1CC[C@H](S)[C@@](F)(Sc2ccc3ccccc3c2)C1	0.7

C4H8N2O2S (±0.4 kcal/mol)

isomer	relative enthalpy (kcal/mol)
NC(=O)CSCC(N)=O	0.0
N[C@H](C=O)C(=O)NCS	24.3
N[C@H](S)C(=O)NCC=O	25.9
CCS(=O)(=O)NCC#N	40.3
CS(=O)(=O)C1=NNCC1	62.7
C#CCS(=O)(=O)NCN	76.3
O=[N+]([O-])[C@H]1CCN(S)C1	101.5
O=[N+]([O-])N1CC[C@H](S)C1	102.5

C16H21F3O2 (±0.3 kcal/mol)

isomer	relative enthalpy (kcal/mol)
CO[C@H](O)c1cc(C(F)(F)F)cc2c1CCCCC[C@@H]2C	0.0
CO[C@H](O)c1cc(C(F)(F)F)cc2c1CCCCC[C@H]2C	2.2